# Conformers of CO[C@@H]1C[C@H]1C(=O)N[C@@H]1CNC[C@H]1S(C)(=O)=O, calculated (isolated molecules, atoms numbered as in the SMILES, hydrogens last, from a machine-learned potential, ±0.1 kcal/mol)

conformer	shape	relative energy (kcal/mol)
1	C1-O2-C3-C4 154°; C4-C5-C6-O7 29°; C5-C6-N8-C9 -172°; C6-N8-C9-C10 -173°; C12-C13-S14-C15 -171°	0.00
2	C1-O2-C3-C4 154°; C4-C5-C6-O7 31°; C5-C6-N8-C9 -174°; C6-N8-C9-C10 -170°; C12-C13-S14-C15 -170°	0.00
3	C1-O2-C3-C4 -83°; C4-C5-C6-O7 28°; C5-C6-N8-C9 -173°; C6-N8-C9-C10 -172°; C12-C13-S14-C15 -170°	0.38
4	C1-O2-C3-C4 -83°; C4-C5-C6-O7 31°; C5-C6-N8-C9 177°; C6-N8-C9-C10 -177°; C12-C13-S14-C15 -170°	2.29
5	C1-O2-C3-C4 -84°; C4-C5-C6-O7 30°; C5-C6-N8-C9 -168°; C6-N8-C9-C10 -57°; C12-C13-S14-C15 -67°	3.97